# Calculated conformers (isolated molecules, atoms numbered as in the SMILES, hydrogens last, machine-learned potential, ±0.4 kJ/mol)

## O=C(O)O/N=C/c1snc(Cl)c1O

conformer	shape	ΔE (kJ/mol)
1	O1-C2-O3-H14 0°; O1-C2-O4-N5 0°; C2-O4-N5-C6 -180°; N5-C6-C7-S8 -180°; C10-C12-O13-H16 180°; hydrogen bond O13-H···N5 1.96 Å	0.00
2	O1-C2-O3-H14 0°; O1-C2-O4-N5 -180°; C2-O4-N5-C6 -180°; N5-C6-C7-S8 -180°; C10-C12-O13-H16 180°; hydrogen bond O13-H···N5 1.95 Å	7.92
3	O1-C2-O3-H14 -180°; O1-C2-O4-N5 180°; C2-O4-N5-C6 -180°; N5-C6-C7-S8 1°; C10-C12-O13-H16 -1°; hydrogen bond O3-H···N5 1.88 Å	8.83
4	O1-C2-O3-H14 180°; O1-C2-O4-N5 0°; C2-O4-N5-C6 -180°; N5-C6-C7-S8 -180°; C10-C12-O13-H16 -180°; hydrogen bond O13-H···N5 1.96 Å	9.19
5	O1-C2-O3-H14 0°; O1-C2-O4-N5 0°; C2-O4-N5-C6 -179°; N5-C6-C7-S8 -1°; C10-C12-O13-H16 0°	11.85

## O=C(O)O/N=C\c1snc(Cl)c1O

conformer	shape	ΔE (kJ/mol)
1	O1-C2-O3-H14 -180°; O1-C2-O4-N5 180°; C2-O4-N5-C6 179°; N5-C6-C7-S8 0°; C10-C12-O13-H16 0°; hydrogen bond O3-H···N5 1.87 Å	0.00
2	O1-C2-O3-H14 0°; O1-C2-O4-N5 0°; C2-O4-N5-C6 180°; N5-C6-C7-S8 0°; C10-C12-O13-H16 0°	7.22
3	O1-C2-O3-H14 179°; O1-C2-O4-N5 -179°; C2-O4-N5-C6 180°; N5-C6-C7-S8 173°; C10-C12-O13-H16 -175°; hydrogen bond O3-H···N5 1.87 Å	11.35
4	O1-C2-O3-H14 0°; O1-C2-O4-N5 180°; C2-O4-N5-C6 -180°; N5-C6-C7-S8 0°; C10-C12-O13-H16 0°	12.41
5	O1-C2-O3-H14 -180°; O1-C2-O4-N5 0°; C2-O4-N5-C6 -179°; N5-C6-C7-S8 0°; C10-C12-O13-H16 0°	16.85

## C=CCO/C=C/C(C)=O

conformer	shape	ΔE (kJ/mol)
1	C1-C2-C3-O4 125°; C2-C3-O4-C5 178°; C3-O4-C5-C6 1°; C5-C6-C7-C8 0°	0.00
2	C1-C2-C3-O4 1°; C2-C3-O4-C5 180°; C3-O4-C5-C6 0°; C5-C6-C7-C8 0°	0.14
3	C1-C2-C3-O4 124°; C2-C3-O4-C5 178°; C3-O4-C5-C6 0°; C5-C6-C7-C8 179°	0.61
4	C1-C2-C3-O4 132°; C2-C3-O4-C5 -77°; C3-O4-C5-C6 -1°; C5-C6-C7-C8 -1°	2.17
5	C1-C2-C3-O4 -2°; C2-C3-O4-C5 -82°; C3-O4-C5-C6 4°; C5-C6-C7-C8 178°	2.74

## C=CCO/C=C\C(C)=O

conformer	shape	ΔE (kJ/mol)
1	C1-C2-C3-O4 -2°; C2-C3-O4-C5 -78°; C3-O4-C5-C6 174°; C5-C6-C7-C8 1°	0.00
2	C1-C2-C3-O4 -123°; C2-C3-O4-C5 70°; C3-O4-C5-C6 180°; C5-C6-C7-C8 0°	0.67
3	C1-C2-C3-O4 0°; C2-C3-O4-C5 177°; C3-O4-C5-C6 177°; C5-C6-C7-C8 0°	2.05
4	C1-C2-C3-O4 -124°; C2-C3-O4-C5 -172°; C3-O4-C5-C6 -175°; C5-C6-C7-C8 0°	3.11
5	C1-C2-C3-O4 125°; C2-C3-O4-C5 177°; C3-O4-C5-C6 179°; C5-C6-C7-C8 2°	3.22

## CCCS[C@H](c1c[nH]nc1N(C)[C@H]1CCC[C@H]2CCS[C@H]21)C(C)C

conformer	shape	ΔE (kJ/mol)
1	C1-C2-C3-S4 178°; C2-C3-S4-C5 63°; C3-S4-C5-C6 -176°; S4-C5-C6-C7 -65°; N9-C10-N11-C12 -22°; N11 on C13 equatorial; C18 on C17 equatorial; S20 on C21 axial	0.00
2	C1-C2-C3-S4 68°; C2-C3-S4-C5 69°; C3-S4-C5-C6 -100°; S4-C5-C6-C7 -12°; N9-C10-N11-C12 -2°; N11 on C13 equatorial; C18 on C17 equatorial; S20 on C21 axial	1.74
3	C1-C2-C3-S4 -66°; C2-C3-S4-C5 180°; C3-S4-C5-C6 -75°; S4-C5-C6-C7 -12°; N9-C10-N11-C12 -63°; N11 on C13 equatorial; C18 on C17 equatorial; S20 on C21 axial	6.86
4	C1-C2-C3-S4 60°; C2-C3-S4-C5 74°; C3-S4-C5-C6 44°; S4-C5-C6-C7 -83°; N9-C10-N11-C12 -64°; N11 on C13 equatorial; C18 on C17 equatorial; S20 on C21 axial	7.03
5	C1-C2-C3-S4 67°; C2-C3-S4-C5 -172°; C3-S4-C5-C6 38°; S4-C5-C6-C7 -80°; N9-C10-N11-C12 -55°; N11 on C13 equatorial; C18 on C17 equatorial; S20 on C21 axial	10.30

## CCCS[C@H](c1c[nH]nc1N(C)[C@H]1CCC[C@@H]2CCS[C@@H]21)C(C)C

conformer	shape	ΔE (kJ/mol)
1	C1-C2-C3-S4 62°; C2-C3-S4-C5 166°; C3-S4-C5-C6 -66°; S4-C5-C6-C7 -46°; N9-C10-N11-C12 -16°; N11 on C13 equatorial; C18 on C17 axial; S20 on C21 equatorial	0.00
2	C1-C2-C3-S4 75°; C2-C3-S4-C5 -132°; C3-S4-C5-C6 67°; S4-C5-C6-C7 -91°; N9-C10-N11-C12 -13°; N11 on C13 equatorial; C18 on C17 axial; S20 on C21 equatorial	1.61
3	C1-C2-C3-S4 65°; C2-C3-S4-C5 84°; C3-S4-C5-C6 -78°; S4-C5-C6-C7 -38°; N9-C10-N11-C12 -51°	8.77
4	C1-C2-C3-S4 64°; C2-C3-S4-C5 97°; C3-S4-C5-C6 -58°; S4-C5-C6-C7 -65°; N9-C10-N11-C12 23°; N11 on C13 axial; C18 on C17 equatorial; S20 on C21 axial	11.57
5	C1-C2-C3-S4 179°; C2-C3-S4-C5 -165°; C3-S4-C5-C6 93°; S4-C5-C6-C7 119°; N9-C10-N11-C12 -85°; N11 on C13 axial; C18 on C17 equatorial; S20 on C21 axial	15.67